Proton affinities, computed (gas phase, 298.15 K, ±0.4 kcal/mol):

CC(C)CC(C)(N)C#N

ion formed: atom | proton affinity (kcal/mol)
CC(C)CC(C)([NH3+])C#N: N | 208.6
CC(C)CC(C)(N)C#[NH+]: N | 195.3

CC(N)(Br)C#N

CC([NH3+])(Br)C#N: N | 193.1
CC(N)(Br)C#[NH+]: N | 185.9